**Calculated vibrations of Cc1cnn(CC[C@]23C[C@H](C(F)F)CCC[C@H]2C3)c1, C15H22F2N2 (isolated molecules, harmonic)**

Frequencies (harmonic, cm-1): 20, 40, 42, 56, 69, 91, 112, 117, 136, 199, 211, 242, 268, 273, 286, 298, 337, 374, 393, 411, 427, 450, 482, 531, 553, 556, 611, 635, 650, 675, 725, 744, 780, 802, 828, 845, 861, 866, 901, 919, 935, 958, 977, 983, 998, 1003, 1014, 1033, 1036, 1050, 1056, 1062, 1067, 1110, 1128, 1136, 1150, 1162, 1175, 1187, 1194, 1197, 1232, 1240, 1257, 1273, 1285, 1323, 1332, 1348, 1350, 1372, 1376, 1389, 1394, 1397, 1398, 1405, 1407, 1422, 1424, 1428, 1431, 1449, 1479, 1485, 1491, 1493, 1496, 1497, 1500, 1504, 1517, 1519, 1619, 3014, 3015, 3022, 3025, 3028, 3040, 3040, 3055, 3060, 3066, 3071, 3074, 3087, 3090, 3104, 3119, 3123, 3142, 3147, 3229, 3238, 3247
Zero-point energy: 223.0 kcal/mol
Entropy at 298.15 K (vibrations below 60 cm^-1 counted as 60): 573.7 J/(mol K)
Rotational constants (GHz): 0.570, 0.241, 0.232